Dissociation curves of NCN1CC1 and benzonitrile (N#Cc1ccccc1), N···C (computed, gas phase, molecules kept rigid in the shapes that they have in contact, zero with the same shapes far apart, machine-learned potential, ±0.4 kJ/mol):

distance (Å)	energy (kJ/mol)
2.95	-18
3.15	-25
3.35	-27
3.55	-26
3.75	-24
4.05	-19
4.35	-15
4.85	-10
5.35	-7
6.35	-3
7.35	-2
9.35	-1